Enthalpies of homolysis (computed, gas phase, 298.15 K, from a machine-learned potential, ±1.9 kJ/mol)

acetoxyoxirane (CC(=O)OC1CO1):

bond: radicals formed | enthalpy of homolysis (kJ/mol)
C-H: CC(=O)O[C]1CO1 + hydrogen atom ([H]) | 442
C-H: CC(=O)OC1[CH]O1 + hydrogen atom ([H]) | 435
C-H: [CH2]C(=O)OC1CO1 + hydrogen atom ([H]) | 413
C-O: CC([O])=O + [CH]1CO1 | 403
C-C: methyl radical ([CH3]) + O=[C]OC1CO1 | 395
C-O: acetyl radical (C[C]=O) + [O]C1CO1 | 375

OCC=NCCl:

O-H: [O]CC=NCCl + hydrogen atom ([H]) | 454
C-H: OC[C]=NCCl + hydrogen atom ([H]) | 417
C-C: [CH2]O + [CH]=NCCl | 377
C-H: OCC=N[CH]Cl + hydrogen atom ([H]) | 359
C-O: hydroxyl radical ([OH]) + [CH2]C=NCCl | 342
C-H: O[CH]C=NCCl + hydrogen atom ([H]) | 326
C-N: [N]=CCO + [CH2]Cl | 316
C-Cl: [CH2]N=CCO + chlorine atom ([Cl]) | 301

CS(=O)(=O)C(F)CCF:

C-F: [CH2]CC(F)S(C)(=O)=O + fluorine atom ([F]) | 474
C-F: CS(=O)(=O)[CH]CCF + fluorine atom ([F]) | 462
C-H: [CH2]S(=O)(=O)C(F)CCF + hydrogen atom ([H]) | 441
C-H: CS(=O)(=O)C(F)[CH]CF + hydrogen atom ([H]) | 426
C-H: CS(=O)(=O)C(F)C[CH]F + hydrogen atom ([H]) | 421
C-H: CS(=O)(=O)[C](F)CCF + hydrogen atom ([H]) | 419
C-C: CS(=O)(=O)[CH]F + [CH2]CF | 398
C-C: [CH2]C(F)S(C)(=O)=O + [CH2]F | 388
C-S: methyl radical ([CH3]) + O=[S](=O)C(F)CCF | 306
C-S: C[S](=O)=O + F[CH]CCF | 290

C=NCC(=O)OC:

C-O: C=NC[C]=O + methoxy radical (C[O]) | 417
C-H: [CH2]OC(=O)CN=C + hydrogen atom ([H]) | 417
C-H: [CH]=NCC(=O)OC + hydrogen atom ([H]) | 408
C-O: C=NCC([O])=O + methyl radical ([CH3]) | 368
C-H: C=N[CH]C(=O)OC + hydrogen atom ([H]) | 352
C-C: [CH2]N=C + CO[C]=O | 329
C-N: C=[N] + [CH2]C(=O)OC | 279

CN(C)C(C)(N)C#N:

C-C: C[C](N)N(C)C + [C]#N | 462
N-H: CN(C)C(C)([NH])C#N + hydrogen atom ([H]) | 428
C-H: [CH2]C(N)(C#N)N(C)C + hydrogen atom ([H]) | 426
C-H: [CH2]N(C)C(C)(N)C#N + hydrogen atom ([H]) | 391
C-N: methyl radical ([CH3]) + C[N]C(C)(N)C#N | 331
C-C: CN(C)[C](N)C#N + methyl radical ([CH3]) | 300
C-N: C[C](C#N)N(C)C + amino radical ([NH2]) | 295
C-N: C[N]C + C[C](N)C#N | 267

CSC1CC(S)CO1:

C-H: CSC1[CH]C(S)CO1 + hydrogen atom ([H]) | 404
C-H: [CH2]SC1CC(S)CO1 + hydrogen atom ([H]) | 398
C-H: CSC1CC(S)[CH]O1 + hydrogen atom ([H]) | 394
C-H: CSC1C[C](S)CO1 + hydrogen atom ([H]) | 389
C-H: CS[C]1CC(S)CO1 + hydrogen atom ([H]) | 386
S-H: CSC1CC([S])CO1 + hydrogen atom ([H]) | 368
C-S: methyl radical ([CH3]) + [S]C1CC(S)CO1 | 316
C-S: CSC1C[CH]CO1 + sulfanyl radical ([SH]) | 304
C-S: C[S] + SC1C[CH]OC1 | 294